**Calculated enthalpies of homolysis (gas phase, 298.15 K, machine-learned potential, ±2 kJ/mol)**

**CC(C)(C)c1cncs1**

| bond | radicals formed | enthalpy of homolysis (kJ/mol) |
| --- | --- | --- |
| C-H | CC(C)(C)c1[c]ncs1 + [H] | 476.4 |
| C-H | CC(C)(C)c1cn[c]s1 + [H] | 464.0 |
| C-C | C[C](C)C + [c]1cncs1 | 444.6 |
| C-H | [CH2]C(C)(C)c1cncs1 + [H] | 429.9 |
| C-C | [CH3] + C[C](C)c1cncs1 | 310.7 |

**C#Cc1ccnc(C(C)=O)c1**

| bond | radicals formed | enthalpy of homolysis (kJ/mol) |
| --- | --- | --- |
| C-C | [C]#C + CC(=O)c1c[c]ccn1 | 578.3 |
| C-H | [C]#Cc1ccnc(C(C)=O)c1 + [H] | 560.5 |
| C-H | C#Cc1[c]c(C(C)=O)ncc1 + [H] | 486.8 |
| C-H | C#Cc1[c]cnc(C(C)=O)c1 + [H] | 480.7 |
| C-H | C#Cc1c[c]nc(C(C)=O)c1 + [H] | 452.2 |
| C-H | C#Cc1ccnc(C([CH2])=O)c1 + [H] | 399.8 |
| C-C | C#Cc1c[c]ncc1 + C[C]=O | 393.3 |
| C-C | C#Cc1ccnc([C]=O)c1 + [CH3] | 371.7 |

**COc1ccc(CN=C=O)cc1**

| bond | radicals formed | enthalpy of homolysis (kJ/mol) |
| --- | --- | --- |
| C-H | COc1[c]cc(CN=C=O)cc1 + [H] | 477.2 |
| C-H | COc1c[c]c(CN=C=O)cc1 + [H] | 472.4 |
| C-O | C[O] + O=C=NCc1cc[c]cc1 | 427.9 |
| C-H | [CH2]Oc1ccc(CN=C=O)cc1 + [H] | 409.2 |
| C-C | COc1cc[c]cc1 + [CH2]N=C=O | 406.7 |
| C-H | COc1ccc([CH]N=C=O)cc1 + [H] | 342.0 |
| C-N | [CH2]c1ccc(OC)cc1 + [N]=C=O | 329.1 |
| C-O | [CH3] + [O]c1ccc(CN=C=O)cc1 | 275.8 |